## Electron affinities of radicals, computed (gas phase, 298.15 K, ±0.5 kcal/mol)

radical	anion	electron affinity (kcal/mol)
[NH]CC(=O)OCCO	[NH-]CC(=O)OCCO	39.8
N[CH]C(=O)OCCO	N[CH-]C(=O)OCCO	34.3
NCC(=O)OCC[O]	NCC(=O)OCC[O-]	51.3
[NH]CC(=O)OCCc1ccccc1	[NH-]CC(=O)OCCc1ccccc1	29.9
N[CH]C(=O)OCCc1ccccc1	N[CH-]C(=O)OCCc1ccccc1	27.4
[NH]CC(=O)OCCl	[NH-]CC(=O)OCCl	31.6
N[CH]C(=O)OCCl	N[CH-]C(=O)OCCl	33.7
[NH]CC(=O)OCF	[NH-]CC(=O)OCF	33.2
N[CH]C(=O)OCF	N[CH-]C(=O)OCF	31.3
N[CH]C(=O)OCS	N[CH-]C(=O)OCS	30.1
NCC(=O)OC[S]	NCC(=O)OC[S-]	57.3
[NH]CC(=O)OCc1ccccc1	[NH-]CC(=O)OCc1ccccc1	29.4
N[CH]C(=O)OCc1ccccc1	N[CH-]C(=O)OCc1ccccc1	26.8
[NH]CC(=O)OCc1ccco1	[NH-]CC(=O)OCc1ccco1	26.3
N[CH]C(=O)OCc1ccco1	N[CH-]C(=O)OCc1ccco1	27.2
NC[CH]C(=O)OCC(=O)O	NC[CH-]C(=O)OCC(=O)O	62.0
NCCC(=O)O[CH]C(=O)O	NCCC(=O)O[CH-]C(=O)O	46.8
NCCC(=O)OCC([O])=O	NCCC(=O)OCC(=O)[O-]	93.3